Calculated bond strengths (gas phase, 298.15 K, from a machine-learned potential, ±2 kJ/mol):

C#Cc1cccc(S(=O)(=O)NCF)c1

{"bond": "N-S", "radicals_formed": "C#Cc1cccc([S](=O)=O)c1 + [NH]CF", "bond_dissociation_enthalpy_kj_per_mol": 310}
{"bond": "C-S", "radicals_formed": "C#Cc1c[c]ccc1 + O=[S](=O)NCF", "bond_dissociation_enthalpy_kj_per_mol": 357}
{"bond": "C-N", "radicals_formed": "C#Cc1cccc(S([NH])(=O)=O)c1 + [CH2]F", "bond_dissociation_enthalpy_kj_per_mol": 399}
{"bond": "C-H", "radicals_formed": "C#Cc1cccc(S(=O)(=O)N[CH]F)c1 + hydrogen atom, [H]", "bond_dissociation_enthalpy_kj_per_mol": 419}
{"bond": "N-H", "radicals_formed": "C#Cc1cccc(S(=O)(=O)[N]CF)c1 + hydrogen atom, [H]", "bond_dissociation_enthalpy_kj_per_mol": 441}
{"bond": "C-F", "radicals_formed": "C#Cc1cccc(S(=O)(=O)N[CH2])c1 + fluorine atom, [F]", "bond_dissociation_enthalpy_kj_per_mol": 468}
{"bond": "C-H", "radicals_formed": "C#Cc1c[c]cc(S(=O)(=O)NCF)c1 + hydrogen atom, [H]", "bond_dissociation_enthalpy_kj_per_mol": 475}
{"bond": "C-H", "radicals_formed": "C#Cc1[c]ccc(S(=O)(=O)NCF)c1 + hydrogen atom, [H]", "bond_dissociation_enthalpy_kj_per_mol": 479}
{"bond": "C-H", "radicals_formed": "C#Cc1cc[c]c(S(=O)(=O)NCF)c1 + hydrogen atom, [H]", "bond_dissociation_enthalpy_kj_per_mol": 480}
{"bond": "C-H", "radicals_formed": "C#Cc1[c]c(S(=O)(=O)NCF)ccc1 + hydrogen atom, [H]", "bond_dissociation_enthalpy_kj_per_mol": 484}
{"bond": "C-H", "radicals_formed": "[C]#Cc1cccc(S(=O)(=O)NCF)c1 + hydrogen atom, [H]", "bond_dissociation_enthalpy_kj_per_mol": 552}
{"bond": "C-C", "radicals_formed": "[C]#C + O=S(=O)(NCF)c1c[c]ccc1", "bond_dissociation_enthalpy_kj_per_mol": 584}

C#Cc1cccc(S(=O)(=O)NCN(C)C)c1

{"bond": "N-S", "radicals_formed": "C#Cc1cccc([S](=O)=O)c1 + CN(C)C[NH]", "bond_dissociation_enthalpy_kj_per_mol": 314}
{"bond": "C-N", "radicals_formed": "C#Cc1cccc(S(=O)(=O)N[CH2])c1 + C[N]C", "bond_dissociation_enthalpy_kj_per_mol": 325}
{"bond": "C-N", "radicals_formed": "C#Cc1cccc(S(=O)(=O)NC[N]C)c1 + methyl radical, [CH3]", "bond_dissociation_enthalpy_kj_per_mol": 337}
{"bond": "C-N", "radicals_formed": "C#Cc1cccc(S([NH])(=O)=O)c1 + [CH2]N(C)C", "bond_dissociation_enthalpy_kj_per_mol": 352}
{"bond": "C-S", "radicals_formed": "C#Cc1c[c]ccc1 + CN(C)CN[S](=O)=O", "bond_dissociation_enthalpy_kj_per_mol": 353}
{"bond": "C-H", "radicals_formed": "C#Cc1cccc(S(=O)(=O)N[CH]N(C)C)c1 + hydrogen atom, [H]", "bond_dissociation_enthalpy_kj_per_mol": 381}
{"bond": "C-H", "radicals_formed": "C#Cc1cccc(S(=O)(=O)NCN([CH2])C)c1 + hydrogen atom, [H]", "bond_dissociation_enthalpy_kj_per_mol": 390}
{"bond": "N-H", "radicals_formed": "C#Cc1cccc(S(=O)(=O)[N]CN(C)C)c1 + hydrogen atom, [H]", "bond_dissociation_enthalpy_kj_per_mol": 431}
{"bond": "C-H", "radicals_formed": "C#Cc1c[c]cc(S(=O)(=O)NCN(C)C)c1 + hydrogen atom, [H]", "bond_dissociation_enthalpy_kj_per_mol": 474}
{"bond": "C-H", "radicals_formed": "C#Cc1[c]ccc(S(=O)(=O)NCN(C)C)c1 + hydrogen atom, [H]", "bond_dissociation_enthalpy_kj_per_mol": 478}
{"bond": "C-H", "radicals_formed": "C#Cc1cc[c]c(S(=O)(=O)NCN(C)C)c1 + hydrogen atom, [H]", "bond_dissociation_enthalpy_kj_per_mol": 479}
{"bond": "C-H", "radicals_formed": "C#Cc1[c]c(S(=O)(=O)NCN(C)C)ccc1 + hydrogen atom, [H]", "bond_dissociation_enthalpy_kj_per_mol": 482}
{"bond": "C-H", "radicals_formed": "[C]#Cc1cccc(S(=O)(=O)NCN(C)C)c1 + hydrogen atom, [H]", "bond_dissociation_enthalpy_kj_per_mol": 551}
{"bond": "C-C", "radicals_formed": "[C]#C + CN(C)CNS(=O)(=O)c1c[c]ccc1", "bond_dissociation_enthalpy_kj_per_mol": 584}

C#Cc1cccc(S(=O)(=O)NCN)c1

{"bond": "N-S", "radicals_formed": "C#Cc1cccc([S](=O)=O)c1 + [NH]CN", "bond_dissociation_enthalpy_kj_per_mol": 307}
{"bond": "C-S", "radicals_formed": "C#Cc1c[c]ccc1 + NCN[S](=O)=O", "bond_dissociation_enthalpy_kj_per_mol": 347}
{"bond": "C-N", "radicals_formed": "C#Cc1cccc(S(=O)(=O)N[CH2])c1 + amino radical, [NH2]", "bond_dissociation_enthalpy_kj_per_mol": 350}
{"bond": "C-N", "radicals_formed": "C#Cc1cccc(S([NH])(=O)=O)c1 + [CH2]N", "bond_dissociation_enthalpy_kj_per_mol": 355}
{"bond": "C-H", "radicals_formed": "C#Cc1cccc(S(=O)(=O)N[CH]N)c1 + hydrogen atom, [H]", "bond_dissociation_enthalpy_kj_per_mol": 379}
{"bond": "N-H", "radicals_formed": "C#Cc1cccc(S(=O)(=O)[N]CN)c1 + hydrogen atom, [H]", "bond_dissociation_enthalpy_kj_per_mol": 422}
{"bond": "N-H", "radicals_formed": "C#Cc1cccc(S(=O)(=O)NC[NH])c1 + hydrogen atom, [H]", "bond_dissociation_enthalpy_kj_per_mol": 425}
{"bond": "C-H", "radicals_formed": "C#Cc1c[c]cc(S(=O)(=O)NCN)c1 + hydrogen atom, [H]", "bond_dissociation_enthalpy_kj_per_mol": 474}
{"bond": "C-H", "radicals_formed": "C#Cc1[c]ccc(S(=O)(=O)NCN)c1 + hydrogen atom, [H]", "bond_dissociation_enthalpy_kj_per_mol": 479}
{"bond": "C-H", "radicals_formed": "C#Cc1cc[c]c(S(=O)(=O)NCN)c1 + hydrogen atom, [H]", "bond_dissociation_enthalpy_kj_per_mol": 480}
{"bond": "C-H", "radicals_formed": "C#Cc1[c]c(S(=O)(=O)NCN)ccc1 + hydrogen atom, [H]", "bond_dissociation_enthalpy_kj_per_mol": 483}
{"bond": "C-H", "radicals_formed": "[C]#Cc1cccc(S(=O)(=O)NCN)c1 + hydrogen atom, [H]", "bond_dissociation_enthalpy_kj_per_mol": 552}
{"bond": "C-C", "radicals_formed": "[C]#C + NCNS(=O)(=O)c1c[c]ccc1", "bond_dissociation_enthalpy_kj_per_mol": 584}

C#Cc1cccc(S(=O)(=O)NCO)c1

{"bond": "N-S", "radicals_formed": "C#Cc1cccc([S](=O)=O)c1 + [NH]CO", "bond_dissociation_enthalpy_kj_per_mol": 318}
{"bond": "C-S", "radicals_formed": "C#Cc1c[c]ccc1 + O=[S](=O)NCO", "bond_dissociation_enthalpy_kj_per_mol": 362}
{"bond": "C-N", "radicals_formed": "C#Cc1cccc(S([NH])(=O)=O)c1 + [CH2]O", "bond_dissociation_enthalpy_kj_per_mol": 386}
{"bond": "C-H", "radicals_formed": "C#Cc1cccc(S(=O)(=O)N[CH]O)c1 + hydrogen atom, [H]", "bond_dissociation_enthalpy_kj_per_mol": 398}
{"bond": "C-O", "radicals_formed": "C#Cc1cccc(S(=O)(=O)N[CH2])c1 + hydroxyl radical, [OH]", "bond_dissociation_enthalpy_kj_per_mol": 398}
{"bond": "N-H", "radicals_formed": "C#Cc1cccc(S(=O)(=O)[N]CO)c1 + hydrogen atom, [H]", "bond_dissociation_enthalpy_kj_per_mol": 441}
{"bond": "O-H", "radicals_formed": "C#Cc1cccc(S(=O)(=O)NC[O])c1 + hydrogen atom, [H]", "bond_dissociation_enthalpy_kj_per_mol": 451}
{"bond": "C-H", "radicals_formed": "C#Cc1c[c]cc(S(=O)(=O)NCO)c1 + hydrogen atom, [H]", "bond_dissociation_enthalpy_kj_per_mol": 475}
{"bond": "C-H", "radicals_formed": "C#Cc1[c]ccc(S(=O)(=O)NCO)c1 + hydrogen atom, [H]", "bond_dissociation_enthalpy_kj_per_mol": 479}
{"bond": "C-H", "radicals_formed": "C#Cc1cc[c]c(S(=O)(=O)NCO)c1 + hydrogen atom, [H]", "bond_dissociation_enthalpy_kj_per_mol": 481}
{"bond": "C-H", "radicals_formed": "C#Cc1[c]c(S(=O)(=O)NCO)ccc1 + hydrogen atom, [H]", "bond_dissociation_enthalpy_kj_per_mol": 484}
{"bond": "C-H", "radicals_formed": "[C]#Cc1cccc(S(=O)(=O)NCO)c1 + hydrogen atom, [H]", "bond_dissociation_enthalpy_kj_per_mol": 553}
{"bond": "C-C", "radicals_formed": "[C]#C + O=S(=O)(NCO)c1c[c]ccc1", "bond_dissociation_enthalpy_kj_per_mol": 584}